Bonds broken and formed (calculated, gas phase, 298.15 K, bond dissociation enthalpies in kcal/mol, ±0.5 kcal/mol)

COCC(C)SC + N -> COCC(C)N + CS
Broken: C-S in COCC(C)SC 72.8, N-H in N 107.2
Formed: C-N in COCC(C)N 87.9, S-H in CS 86.1
ΔH = 180.0 - 174.0 = 6.0 kcal/mol